# Conformers, computed (gas phase, atoms numbered as in the SMILES, hydrogens last, machine-learned potential, ±0.1 kcal/mol)

## NC[C@@H]1N[C@@H](C(=O)C2([N+](=O)[O-])CCOCC2)[C@@H](C=O)[C@@H]1O

| conformer | shape | ΔE (kcal/mol) |
| --- | --- | --- |
| 1 | H22-N1-C2-C3 179°; N1-C2-C3-N4 54°; N4-C5-C6-O7 -2°; C5-C6-C8-N9 -16°; C6-C8-N9-O10 82°; C6 on C8 axial; N9 on C8 equatorial; hydrogen bond N4-H···O7 2.09 Å; hydrogen bond O21-H···N1 1.83 Å | 0.00 |
| 2 | H22-N1-C2-C3 173°; N1-C2-C3-N4 53°; N4-C5-C6-O7 109°; C5-C6-C8-N9 -42°; C6-C8-N9-O10 -67°; C6 on C8 axial; N9 on C8 equatorial; hydrogen bond O21-H···N1 1.89 Å | 2.34 |
| 3 | H22-N1-C2-C3 65°; N1-C2-C3-N4 174°; N4-C5-C6-O7 122°; C5-C6-C8-N9 -30°; C6-C8-N9-O10 -57°; C6 on C8 equatorial; N9 on C8 axial; hydrogen bond O21-H···N1 1.97 Å | 2.84 |
| 4 | H22-N1-C2-C3 65°; N1-C2-C3-N4 175°; N4-C5-C6-O7 125°; C5-C6-C8-N9 -39°; C6-C8-N9-O10 132°; C6 on C8 axial; N9 on C8 equatorial; hydrogen bond N4-H···O19 2.28 Å; hydrogen bond O21-H···N1 1.96 Å | 4.11 |
| 5 | H22-N1-C2-C3 -61°; N1-C2-C3-N4 -62°; N4-C5-C6-O7 25°; C5-C6-C8-N9 -43°; C6-C8-N9-O10 -74°; C6 on C8 equatorial; N9 on C8 axial | 5.61 |

## NC[C@@H]1N[C@@H](C(=O)C2([N+](=O)[O-])CCOCC2)[C@@H](C=O)[C@H]1O

| conformer | shape | ΔE (kcal/mol) |
| --- | --- | --- |
| 1 | H22-N1-C2-C3 -166°; N1-C2-C3-N4 180°; N4-C5-C6-O7 166°; C5-C6-C8-N9 -40°; C6-C8-N9-O10 147°; C6 on C8 axial; N9 on C8 equatorial; hydrogen bond O21-H···N1 2.11 Å | 0.00 |
| 2 | H22-N1-C2-C3 99°; N1-C2-C3-N4 60°; N4-C5-C6-O7 143°; C5-C6-C8-N9 70°; C6-C8-N9-O10 -146°; C6 on C8 equatorial; N9 on C8 axial; hydrogen bond N4-H···O11 2.28 Å; hydrogen bond O21-H···O19 2.09 Å | 5.69 |
| 3 | H22-N1-C2-C3 62°; N1-C2-C3-N4 173°; N4-C5-C6-O7 106°; C5-C6-C8-N9 -38°; C6-C8-N9-O10 -62°; C6 on C8 equatorial; N9 on C8 axial; hydrogen bond O21-H···O19 2.13 Å | 7.01 |
| 4 | H22-N1-C2-C3 56°; N1-C2-C3-N4 -172°; N4-C5-C6-O7 176°; C5-C6-C8-N9 -45°; C6-C8-N9-O10 142°; C6 on C8 equatorial; N9 on C8 axial | 7.95 |
| 5 | H22-N1-C2-C3 -156°; N1-C2-C3-N4 -35°; N4-C5-C6-O7 138°; C5-C6-C8-N9 71°; C6-C8-N9-O10 -143°; C6 on C8 equatorial; N9 on C8 axial; hydrogen bond O21-H···O19 1.84 Å | 8.28 |

## NC[C@@H]1N[C@@H](C(=O)C2([N+](=O)[O-])CCOCC2)[C@H](C=O)[C@H]1O

| conformer | shape | ΔE (kcal/mol) |
| --- | --- | --- |
| 1 | H22-N1-C2-C3 -167°; N1-C2-C3-N4 174°; N4-C5-C6-O7 58°; C5-C6-C8-N9 58°; C6-C8-N9-O10 29°; C6 on C8 axial; N9 on C8 equatorial; hydrogen bond O21-H···N1 2.12 Å | 0.00 |
| 2 | H22-N1-C2-C3 -69°; N1-C2-C3-N4 57°; N4-C5-C6-O7 157°; C5-C6-C8-N9 -39°; C6-C8-N9-O10 142°; C6 on C8 equatorial; N9 on C8 axial | 3.00 |
| 3 | H22-N1-C2-C3 76°; N1-C2-C3-N4 179°; N4-C5-C6-O7 159°; C5-C6-C8-N9 67°; C6-C8-N9-O10 -148°; hydrogen bond O21-H···N1 2.12 Å | 3.24 |
| 4 | H22-N1-C2-C3 167°; N1-C2-C3-N4 -56°; N4-C5-C6-O7 168°; C5-C6-C8-N9 -44°; C6-C8-N9-O10 144°; C6 on C8 equatorial; N9 on C8 axial | 3.43 |
| 5 | H22-N1-C2-C3 58°; N1-C2-C3-N4 -69°; N4-C5-C6-O7 107°; C5-C6-C8-N9 34°; C6-C8-N9-O10 100°; C6 on C8 equatorial; N9 on C8 axial | 3.85 |

## C[Si](C)(CC(F)F)[C@@]1(C#N)CC[C@H]2CCC[C@H]2NCS1

| conformer | shape | ΔE (kcal/mol) |
| --- | --- | --- |
| 1 | C1-Si2-C4-C5 49°; Si2-C4-C5-F6 -66°; C1-Si2-C8-C9 168° | 0.00 |
| 2 | C1-Si2-C4-C5 65°; Si2-C4-C5-F6 59°; C1-Si2-C8-C9 180° | 0.56 |
| 3 | C1-Si2-C4-C5 -180°; Si2-C4-C5-F6 -60°; C1-Si2-C8-C9 -173° | 0.71 |
| 4 | C1-Si2-C4-C5 -41°; Si2-C4-C5-F6 -53°; C1-Si2-C8-C9 -57° | 1.23 |
| 5 | C1-Si2-C4-C5 -158°; Si2-C4-C5-F6 177°; C1-Si2-C8-C9 -56° | 1.74 |

## O=S(=O)(N[C@@H]1CC[C@@H]2CCC[C@@H]21)[C@@]12CC[C@@H]1CCCS2

| conformer | shape | ΔE (kcal/mol) |
| --- | --- | --- |
| 1 | O1-S2-N4-C5 45°; S2-N4-C5-C6 -100°; O1-S2-C13-C14 -36°; S2 on C13 axial; C14 on C13 axial; C15 on C16 axial | 0.00 |
| 2 | O1-S2-N4-C5 -4°; S2-N4-C5-C6 -165°; O1-S2-C13-C14 -62°; S2 on C13 axial; C14 on C13 axial; C15 on C16 axial | 0.15 |
| 3 | O1-S2-N4-C5 -6°; S2-N4-C5-C6 -166°; O1-S2-C13-C14 63°; S2 on C13 axial; C14 on C13 axial; C15 on C16 axial | 0.70 |
| 4 | O1-S2-N4-C5 141°; S2-N4-C5-C6 -83°; O1-S2-C13-C14 -62° | 2.39 |
| 5 | O1-S2-N4-C5 10°; S2-N4-C5-C6 -90°; O1-S2-C13-C14 -170°; S2 on C13 axial; C14 on C13 axial; C15 on C16 axial | 2.45 |